Calculated proton affinities of COC(=O)c1ccc(C)s1 (gas phase, 298.15 K, machine-learned potential, ±2 kJ/mol):

ion formed: atom; proton affinity (kJ/mol)
COC(=[OH+])c1ccc(C)s1: O; 862.0